Computed electron affinities of radicals (isolated molecules, 298.15 K, ±2 kJ/mol):

radical           anion              electron affinity (kJ/mol)
[NH]C1CCCC1C(F)F  [NH-]C1CCCC1C(F)F  126